Calculated forces (eV/Å, ±0.009) and positions (Å), distorted molecules. Atoms in the order of the SMILES, hydrogens last

O=C(O)C[C@H]1CC[C@@H](B(O)O)C1

Energy above the relaxed shape: 0.65 eV

25
forces, positions
O 0.42 -0.08 0.67 -1.51 1.99 -2.62
C -0.57 1.56 -1.69 -0.84 2.58 -1.81
O 0.38 -0.90 1.07 -0.50 3.90 -2.02
C 0.33 -1.47 2.45 -0.33 2.12 -0.52
C 0.36 2.02 0.34 -0.56 0.58 -0.31
C 0.28 -1.74 -1.97 0.25 -0.23 -1.25
C 1.58 -0.18 1.82 0.59 -1.55 -0.53
C -0.38 1.11 -0.30 -0.07 -1.46 0.89
B -1.30 -2.21 -2.42 0.65 -2.25 2.06
O 1.38 -2.83 2.06 1.23 -1.69 3.08
O -0.88 0.23 -1.80 0.68 -3.64 2.04
C -1.29 -0.83 0.55 -0.15 0.09 1.07
H -0.43 0.23 -0.91 -0.86 4.13 -2.86
H 0.49 -0.16 -0.89 -0.88 2.65 0.31
H -0.96 -0.09 -0.30 0.76 2.37 -0.38
H -0.62 -0.21 -0.10 -1.61 0.41 -0.45
H 0.12 0.45 0.03 1.19 0.23 -1.53
H 0.32 0.32 0.98 -0.27 -0.44 -2.23
H -0.39 -0.50 -0.68 0.30 -2.46 -1.01
H -1.18 0.41 -0.51 1.71 -1.68 -0.34
H 0.21 -0.05 0.07 -1.12 -1.81 0.79
H -0.13 4.06 0.15 1.20 -0.80 3.11
H 0.89 0.54 1.82 0.25 -3.96 1.19
H 0.38 -0.16 -0.59 -0.86 0.39 1.88
H 0.99 0.45 0.15 0.81 0.46 1.34

Bond to hydrogen, length, relaxed length, force on H away from its neighbour:
O3–H13 0.94 0.97 1.03
C4–H14 1.13 1.10 -0.97
C4–H15 1.13 1.08 -0.99
C5–H16 1.07 1.08 0.65
C6–H17 1.08 1.09 0.29
C6–H18 1.13 1.09 -1.06
C7–H19 1.07 1.09 0.84
C7–H20 1.14 1.09 -1.29
C8–H21 1.11 1.09 -0.19
O10–H22 0.89 0.96 4.06
O11–H23 1.00 0.95 -2.09
C12–H24 1.12 1.09 -0.71
C12–H25 1.06 1.10 1.09

CC(=O)NC(=O)C=O

Energy above the relaxed shape: 7.30 eV

13
forces, positions
C 0.33 11.02 4.38 0.91 0.41 1.66
C -13.66 -5.97 7.14 1.24 0.65 0.26
O 16.72 4.59 -6.05 2.27 0.83 0.04
N -0.66 -3.24 -10.73 0.29 0.08 -0.49
C 7.86 4.60 -1.57 -1.08 -0.58 -0.51
O -5.55 -1.22 6.74 -1.56 -0.52 0.50
C -5.23 -3.71 3.26 -1.65 -0.91 -1.78
O 2.44 0.41 -5.21 -1.08 -0.93 -2.77
H -1.73 -4.26 1.50 0.44 -0.34 2.07
H -1.52 -2.84 -1.87 1.71 1.08 2.37
H 1.47 -2.31 -1.11 0.06 1.33 1.98
H -2.47 1.19 4.18 0.98 -0.20 -1.75
H 2.01 1.75 -0.66 -2.74 -1.50 -1.58

Bond to hydrogen, length, relaxed length, force on H away from its neighbour:
C1–H9 0.98 1.08 4.74
C1–H10 1.26 1.08 -3.52
C1–H11 1.29 1.09 -2.89
N4–H12 1.46 1.01 -4.99
C7–H13 1.26 1.10 -2.67

NC(=O)/C=C\c1cccc(CCO)c1

Energy above the relaxed shape: 5.76 eV

27
forces, positions
N 1.99 -1.19 2.31 -1.03 3.52 -0.77
C -1.20 0.43 -1.55 -0.08 2.47 -0.80
O -0.59 0.95 -0.30 0.61 2.08 0.12
C -0.64 6.06 1.01 -0.08 1.86 -2.18
C 2.43 -9.69 -1.13 0.14 0.67 -2.45
C 0.30 0.07 -5.88 0.50 -0.44 -1.35
C -4.07 6.17 0.65 1.43 -1.53 -1.70
C -1.14 -5.35 7.25 1.74 -2.37 -0.84
C 9.60 -9.38 0.63 0.85 -2.29 0.40
C -6.42 5.48 1.80 -0.11 -1.56 0.65
C 1.68 3.93 -3.66 -0.84 -1.47 2.06
C 7.87 2.64 -9.73 -0.48 -0.32 2.96
O -0.61 -1.40 1.04 -0.70 1.04 2.31
C -2.45 2.54 4.14 -0.42 -0.66 -0.45
H -0.21 -0.15 -0.25 -1.68 3.65 -1.51
H -0.13 0.18 -0.75 -1.27 3.79 0.19
H -0.45 0.83 0.07 -0.25 2.47 -3.04
H 0.11 1.32 1.99 0.10 0.19 -3.52
H 3.45 0.74 -6.13 1.97 -1.48 -2.48
H -0.56 1.05 0.05 2.44 -3.24 -0.93
H -1.13 2.45 -1.79 1.23 -3.15 1.22
H 0.71 -4.73 2.69 -0.52 -2.29 2.47
H -3.77 -0.65 -0.63 -1.82 -1.31 1.88
H -2.66 0.09 6.53 -0.74 -0.38 3.87
H -2.34 0.17 0.90 0.72 -0.39 2.91
H -0.44 -0.99 1.14 -0.07 1.29 1.59
H 0.69 -1.57 -0.37 -1.16 0.18 -0.25

Bond to hydrogen, length, relaxed length, force on H away from its neighbour:
N1–H15 0.99 1.00 0.30
N1–H16 1.03 1.00 -0.62
C4–H17 1.07 1.09 0.49
C5–H18 1.17 1.08 -2.36
C7–H19 0.95 1.07 7.03
C8–H20 1.12 1.08 -1.17
C9–H21 1.25 1.08 -3.21
C11–H22 0.97 1.09 5.36
C11–H23 1.01 1.09 3.67
C12–H24 0.95 1.09 6.99
C12–H25 1.20 1.09 -2.38
O13–H26 0.99 0.97 -1.36
C14–H27 1.14 1.08 -1.67

CC(=O)CC1=CCC1

Energy above the relaxed shape: 6.61 eV

18
forces, positions
C 2.41 1.66 1.70 -0.98 0.93 -2.18
C 8.59 2.80 -0.77 -0.39 1.69 -0.99
O -6.80 -3.83 1.31 0.78 2.47 -1.23
C -4.60 6.90 -2.68 -0.54 1.21 0.49
C 1.50 -10.95 2.52 -0.09 0.00 0.74
C 16.42 6.97 0.04 -0.73 -1.21 1.11
C -1.26 4.01 -0.88 0.75 -2.05 1.22
C 5.98 0.46 -2.33 1.27 -0.54 0.92
H -2.10 -0.32 -0.87 -1.99 1.11 -1.98
H -0.87 -0.66 0.40 -0.49 1.39 -3.06
H -0.31 -0.27 -0.55 -0.67 -0.09 -1.94
H -0.08 1.18 0.19 -0.01 1.88 1.13
H 0.72 0.68 0.17 -1.65 1.16 0.68
H -13.03 -6.97 -1.26 -1.45 -1.68 1.02
H -0.68 0.63 -0.89 1.10 -2.91 0.65
H -0.07 -0.47 2.57 1.12 -2.27 2.16
H -2.80 0.12 2.94 2.14 -0.54 -0.24
H -3.00 -1.94 -1.62 2.17 0.08 1.65

Bond to hydrogen, length, relaxed length, force on H away from its neighbour:
C1–H9 1.05 1.10 1.81
C1–H10 1.11 1.08 -0.98
C1–H11 1.09 1.09 0.04
C4–H12 1.07 1.09 0.81
C4–H13 1.13 1.09 -0.71
C6–H14 0.86 1.08 14.77
C7–H15 1.09 1.09 -0.25
C7–H16 1.03 1.09 2.41
C8–H17 1.45 1.09 -4.03
C8–H18 1.31 1.09 -3.87